**Proton affinities, computed (isolated molecules, 298.15 K, from a machine-learned potential, ±0.5 kcal/mol)**

NC1CCC(CO)CC1:

ion formed: atom | proton affinity (kcal/mol)
- [NH3+]C1CCC(CO)CC1: N | 228.9

COC(=N)CP(C)C:

- COC(=N)C[PH+](C)C: P | 231.8
- COC(=[NH2+])CP(C)C: N | 227.8
- C[OH+]C(=N)CP(C)C: O | 187.9

CSC1CCC(c2ccccc2)CC1:

- C[SH+]C1CCC(c2ccccc2)CC1: S | 206.7

C1CC2CNCC2O1:

- C1CC2C[NH2+]CC2O1: N | 227.2
- C1CC2CNCC2[OH+]1: O | 200.6

NCc1cnncc1F:

- NCc1c[nH+]ncc1F: N | 222.7
- NCc1cn[nH+]cc1F: N | 219.7
- [NH3+]Cc1cnncc1F: N | 207.9

CC(=O)NC(NC(=O)c1ccccc1)C(C)C:

- CC(=O)NC(NC(=[OH+])c1ccccc1)C(C)C: O | 231.5
- CC(=[OH+])NC(NC(=O)c1ccccc1)C(C)C: O | 230.3

CC(=O)Oc1ccc(F)[nH]1:

- CC(=[OH+])Oc1ccc(F)[nH]1: O | 193.7

CC(=O)CNC(=O)C(CBr)C(=O)O:

- CC(=O)CNC(=[OH+])C(CBr)C(=O)O: O | 217.1

COC(=O)CC(=O)CSC:

- COC(=[OH+])CC(=O)CSC: O | 210.5
- COC(=O)CC(=[OH+])CSC: O | 208.2
- COC(=O)CC(=O)C[SH+]C: S | 205.2

C=CCC1(OC)CC(C(=O)C23CNC2(NN)CCCO3)([N+](=O)[O-])C1:

- C=CCC1(OC)CC(C(=O)C23C[NH2+]C2(NN)CCCO3)([N+](=O)[O-])C1: N | 231.9
- C=CCC1(OC)CC(C(=O)C23CNC2(N[NH3+])CCCO3)([N+](=O)[O-])C1: N | 229.8
- C=CCC1(OC)CC(C(=O)C23CNC2([NH2+]N)CCCO3)([N+](=O)[O-])C1: N | 229.8
- C=CCC1([OH+]C)CC(C(=O)C23CNC2(NN)CCCO3)([N+](=O)[O-])C1: O | 213.5
- C=CCC1(OC)CC(C(=O)C23CNC2(NN)CCC[OH+]3)([N+](=O)[O-])C1: O | 204.6

CC(=O)c1cccnc1CO:

- CC(=O)c1ccc[nH+]c1CO: N | 227.5
- CC(=[OH+])c1cccnc1CO: O | 211.1